**Tautomers, calculated (gas phase, 298.15 K, ±0.3 to 0.7 kcal/mol)**

tautomer A                              tautomer B                              ΔH (A to B) (kcal/mol)  ΔG (A to B) (kcal/mol)
CS(=O)(=O)c1cc2ccc(S)cc2o1              CS(=O)(=O)c1cc2c(o1)CC(=S)C=C2          21.1                    21.2
CC(=O)NCNS(=O)(=O)c1cccc(F)c1           C=C(O)NCNS(=O)(=O)c1cccc(F)c1           28.9                    29.0
CC(=O)NCNS(=O)(=O)c1cccc(F)c1           CC(O)=NCNS(=O)(=O)c1cccc(F)c1           14.6                    15.1
CC(=O)C(O)C(O)Cc1ccccc1                 CC(O)C(O)C(=O)Cc1ccccc1                 2.8                     3.0
CC(=O)C(O)C(O)Cc1ccccc1                 CC(O)=C(O)C(O)Cc1ccccc1                 12.0                    11.7
CC(=O)C(O)C(O)Cc1ccccc1                 C=C(O)C(O)C(O)Cc1ccccc1                 13.0                    13.6
CC(=O)C(O)C(O)Cc1ccccc1                 CC(O)C(=O)C(O)Cc1ccccc1                 4.1                     3.9
CS(=O)(=O)CC(=S)c1ccc([N+](=O)[O-])cc1  CS(=O)(=O)C=C(S)c1ccc([N+](=O)[O-])cc1  1.2                     1.1
CC(C)c1cccc(CO)n1                       CC(C)=C1C=CC=C(CO)N1                    23.7                    22.6
O=C(O)C(Br)C[SiH3]                      OC(O)=C(Br)C[SiH3]                      21.1                    20.8